One bond to hydrogen stretched or pressed, computed positions (Å) and forces (eV/Å, ±0.009). Atoms in the order of the SMILES, hydrogens last

molecule	bond	relaxed length (Å)	length (Å)	force on H, away from its neighbour (eV/Å)	energy above the relaxed shape (eV)
C=CC#CC	C5–H10	1.08	1.41	-4.45	0.99
CC(=O)OCOC(=O)OCC1CC1	C1–H14	1.08	1.19	-2.68	0.16
O=C(O)NC(=S)N[C@H]1CO1	N7–H13	1.02	1.11	-3.06	0.17
N#CCC(=O)O/N=C/CN	C9–H15	1.09	0.96	6.30	0.36

C=CC#CC:

atom x y z Fx Fy Fz
C1 0.68 -2.43 -0.37 -0.01 -0.01 -0.03
C2 0.72 -1.43 0.52 -0.02 0.02 0.00
C3 0.17 -0.13 0.29 0.05 -0.12 0.01
C4 -0.29 0.97 0.12 0.04 0.47 -0.05
C5 -0.84 2.31 -0.10 2.73 2.22 -0.11
H6 0.21 -2.30 -1.33 0.00 0.00 0.01
H7 1.11 -3.39 -0.13 0.00 0.00 0.00
H8 1.20 -1.58 1.48 0.00 0.01 0.01
H9 -1.39 2.35 -1.04 0.24 0.20 -0.03
H10 0.19 3.27 -0.15 -3.27 -3.02 0.14
H11 -1.52 2.57 0.70 0.22 0.21 0.04

CC(=O)OCOC(=O)OCC1CC1:

atom x y z Fx Fy Fz
C1 -1.89 -2.12 -2.87 0.84 -2.24 -0.21
C2 -0.79 -1.14 -3.12 0.08 -0.11 0.01
O3 -0.78 -0.28 -3.96 -0.03 0.00 0.00
O4 0.24 -1.35 -2.26 -0.01 0.01 -0.01
C5 1.32 -0.45 -2.36 -0.01 0.01 0.01
O6 1.04 0.72 -1.62 0.00 0.00 0.00
C7 1.26 0.61 -0.30 -0.02 0.02 0.01
O8 1.74 -0.34 0.25 0.01 -0.02 0.01
O9 0.87 1.75 0.26 0.01 0.01 -0.01
C10 0.98 1.81 1.70 0.01 0.00 0.00
C11 -0.31 1.41 2.35 -0.01 0.02 0.01
C12 -0.25 0.83 3.73 0.03 -0.01 -0.03
C13 -0.61 -0.04 2.56 0.03 -0.01 0.01
H14 -1.47 -3.23 -2.97 -0.94 2.50 0.24
H15 -2.25 -2.00 -1.85 0.04 -0.09 -0.01
H16 -2.70 -1.95 -3.57 0.02 -0.08 -0.03
H17 1.45 -0.12 -3.38 0.01 0.00 -0.01
H18 2.18 -0.96 -1.95 0.01 0.00 0.00
H19 1.23 2.84 1.91 -0.01 -0.01 0.00
H20 1.79 1.16 2.02 0.00 0.00 0.00
H21 -1.15 2.06 2.13 0.01 -0.01 -0.01
H22 -1.03 1.10 4.42 -0.02 0.01 0.02
H23 0.72 0.69 4.17 -0.01 0.00 0.00
H24 -1.64 -0.36 2.47 -0.01 0.00 0.00
H25 0.13 -0.75 2.22 -0.02 0.01 0.00

O=C(O)NC(=S)N[C@H]1CO1:

atom x y z Fx Fy Fz
O1 0.40 -0.49 -2.14 0.05 0.14 -0.11
C2 0.08 -1.57 -1.70 -0.09 -0.18 0.21
O3 0.00 -2.68 -2.44 0.01 0.06 0.00
N4 -0.24 -1.85 -0.40 0.05 0.01 -0.18
C5 -0.29 -0.97 0.68 0.05 0.21 -0.04
S6 -0.74 -1.56 2.15 -0.01 -0.03 0.04
N7 0.06 0.29 0.40 0.61 0.64 -2.80
C8 0.03 1.32 1.37 0.00 -0.01 -0.01
C9 0.29 2.69 0.95 -0.01 -0.03 -0.02
O10 -1.04 2.26 1.27 0.00 0.02 0.00
H11 0.23 -2.43 -3.34 0.00 -0.01 -0.01
H12 -0.49 -2.80 -0.17 0.00 -0.02 0.00
H13 0.29 0.53 -0.66 -0.66 -0.82 2.88
H14 0.25 0.98 2.37 0.00 0.00 0.01
H15 0.73 3.39 1.65 0.01 0.02 0.02
H16 0.46 2.90 -0.10 0.01 0.00 0.01

N#CCC(=O)O/N=C/CN:

atom x y z Fx Fy Fz
N1 -0.47 0.71 2.66 -0.02 -0.04 -0.02
C2 -0.99 -0.11 2.04 0.02 0.03 0.03
C3 -1.68 -1.14 1.26 -0.01 0.02 -0.01
C4 -0.75 -2.19 0.68 0.02 -0.03 0.01
O5 -0.84 -3.36 0.93 0.00 0.00 0.00
O6 0.22 -1.78 -0.18 0.00 0.01 0.00
N7 0.19 -0.38 -0.42 0.05 -0.01 -0.04
C8 1.23 -0.03 -1.05 -0.16 -0.05 0.00
C9 1.43 1.42 -1.39 -5.35 -1.61 -2.09
N10 0.45 2.35 -0.89 -0.13 0.02 -0.05
H11 -2.22 -0.65 0.45 0.01 0.00 0.00
H12 -2.38 -1.67 1.89 0.00 0.00 0.00
H13 1.99 -0.76 -1.33 0.01 -0.01 0.01
H14 1.49 1.51 -2.48 -0.09 -0.03 -0.04
H15 2.30 1.67 -1.07 5.67 1.69 2.16
H16 0.38 2.27 0.12 0.00 0.00 0.01
H17 -0.47 2.12 -1.25 0.01 0.02 0.03